## Calculated isomers (gas phase, 298.15 K, ±0.3 kcal/mol)

### C4H4FNO2

| isomer | enthalpy above the lowest of these (kcal/mol) |
| --- | --- |
| N#C[C@H](F)CC(=O)O | 0.0 |
| C#C[C@H](F)C[N+](=O)[O-] | 108.1 |

### C7H10FN

| isomer | enthalpy above the lowest of these (kcal/mol) |
| --- | --- |
| N#CC[C@H]1CC[C@H](F)C1 | 0.0 |
| N#CC[C@H]1CC[C@@H](F)C1 | 0.3 |

### C13H20F2N4O2

| isomer | enthalpy above the lowest of these (kcal/mol) |
| --- | --- |
| C[C@H]1C[C@]1(OCc1cnnc(NOC(C)(C)C)n1)C(F)F | 0.0 |
| C[C@H]1C[C@@]1(OCc1cnnc(NOC(C)(C)C)n1)C(F)F | 2.1 |

### C17H24FN2OPS

| isomer | enthalpy above the lowest of these (kcal/mol) |
| --- | --- |
| C=C[C@]1(P(C)C)S[C@](F)([C@@](C)(C=O)Cc2ccncc2)[C@H]1NC | 0.0 |
| C=C[C@]1(P(C)C)S[C@](F)([C@](C)(C=O)Cc2ccncc2)[C@H]1NC | 0.8 |
| C=C[C@]1(P(C)C)S[C@@](F)([C@](C)(C=O)Cc2ccncc2)[C@H]1NC | 2.4 |
| C=C[C@]1(P(C)C)S[C@](F)([C@@](C)(C=O)Cc2ccncc2)[C@@H]1NC | 2.4 |